# Calculated enthalpies of isomers (gas phase, 298.15 K, ±1.3 kJ/mol)

## C6H11ClN2O

isomer                          ΔH relative to the lowest isomer listed (kJ/mol)
N#C[C@@](N)(CCO)CCCl            27.5
C=CC[C@@H](N)C(=O)NCCl          0.0
CCCC(=O)N1C[C@@]1(N)Cl          67.4
NC[C@@H]1CCN(Cl)C(=O)C1         61.1
COCC[C@@](N)(C#N)CCl            71.6
N[C@@H](C(=O)NCCl)C1CC1         29.4
Cl[C@@H]1CC[C@@H]2OCN[C@@H]2N1  17.0
CN(C)/C=N/C(=O)CCCl             1.8
NC(=O)C1CCN(Cl)CC1              24.5

## C13H19BrN6O2

isomer                                     ΔH relative to the lowest isomer listed (kJ/mol)
OCCNN[C@@H](Nc1ncco1)n1ncc2c1CCC[C@@H]2Br  0.0
OCCNN[C@@H](Nc1ncco1)n1ncc2c1CCC[C@H]2Br   3.5

## C15H24F3NOS2

isomer                                                                 ΔH relative to the lowest isomer listed (kJ/mol)
C[C@@H]1C[C@@]2(C(F)(F)F)[C@@H]3[C@H](CCSCC[C@H]3O)C[C@H]2S[C@H]1N     0.0
C[C@@H]1C[C@@]2(C(F)(F)F)[C@@H]3[C@H](CCSCC[C@@H]3O)C[C@H]2S[C@H]1N    26.1
C[C@@H]1C[C@@]2(C(F)(F)F)[C@H]3[C@@H](CCSCC[C@@H]3O)C[C@@H]2S[C@@H]1N  32.5
C[C@@H]1C[C@@]2(C(F)(F)F)[C@H]3[C@@H](CCSCC[C@H]3O)C[C@H]2S[C@@H]1N    25.1